**Computed reaction thermochemistry (isolated molecules, 298.15 K, ±0.5 to 1.2 kcal/mol)**

reaction: reaction enthalpy (kcal/mol)
OCCNCC(Br)CBr = C=CCNCCO + BrBr: 30.1
C=CCNCC=O + [H][H] = C=CCNCCO: -18.8
CC(Br)CNCCO = C=CCNCCO + Br: 20.8
CCCNCCO = C=CCNCCO + [H][H]: 30.4
CC(=O)Nc1ccc([N+](=O)[O-])c(OCO)c1 + O = CC(=O)Nc1cccc(OCO)c1 + O[N+](=O)[O-]: 26.5
CC(=O)Nc1cccc(OC(O)Cl)c1 + Cl = CC(=O)Nc1cccc(OCO)c1 + ClCl: 32.3
CC(=O)Nc1cc(OCO)ccc1Cl + Cl = CC(=O)Nc1cccc(OCO)c1 + ClCl: 29.9
CC(=O)O + Nc1cccc(OCO)c1 = CC(=O)Nc1cccc(OCO)c1 + O: -1.4
N + O=C(O)C1CCCC1S = NC(=O)C1CCCC1S + O: -2.4
NC(=O)C1CCC(Cl)C1S + Cl = NC(=O)C1CCCC1S + ClCl: 31.5
CC1CCCC1S + NC=O = NC(=O)C1CCCC1S + C: -9.3
NC(=O)C1CC(Cl)CC1S + Cl = NC(=O)C1CCCC1S + ClCl: 30.4
ClC1C=C1c1cccs1 + Cl = C1=C(c2cccs2)C1 + ClCl: 33.6
O=[N+]([O-])c1csc(C2=CC2)c1 + O = C1=C(c2cccs2)C1 + O[N+](=O)[O-]: 28.4
BrC1CC1c1cccs1 = C1=C(c2cccs2)C1 + Br: 34.6
OC1CC1c1cccs1 = C1=C(c2cccs2)C1 + O: 28.7
CC(C)C + CC1C(=O)NC1c1ccc(F)cc1 = CC(C)(C)C1C(=O)NC1c1ccc(F)cc1 + C: -6.1
CC(C)(C)C1C(=O)NC1c1ccc(F)cc1[N+](=O)[O-] + O = CC(C)(C)C1C(=O)NC1c1ccc(F)cc1 + O[N+](=O)[O-]: 25.5
CC(C)(C)C1C(=O)NC1c1ccc(F)c([N+](=O)[O-])c1 + O = CC(C)(C)C1C(=O)NC1c1ccc(F)cc1 + O[N+](=O)[O-]: 23.0
CC(C)(C)C1C(=O)NC1c1ccc(F)cc1Cl + Cl = CC(C)(C)C1C(=O)NC1c1ccc(F)cc1 + ClCl: 28.3
CN(C)c1nc(CCl)ncc1Cl + Cl = CN(C)c1ccnc(CCl)n1 + ClCl: 23.1
CN(C)c1cc([N+](=O)[O-])nc(CCl)n1 + O = CN(C)c1ccnc(CCl)n1 + O[N+](=O)[O-]: 28.2
CCl + Cc1nccc(N(C)C)n1 = CN(C)c1ccnc(CCl)n1 + C: -1.9
CN(C)c1cc(Cl)nc(CCl)n1 + Cl = CN(C)c1ccnc(CCl)n1 + ClCl: 31.1
N#CC1(Cc2nccnc2NN)CCC(Cl)CC1C(=O)O + Cl = N#CC1(Cc2nccnc2NN)CCCCC1C(=O)O + ClCl: 25.9
N#CC1(Cc2nc([N+](=O)[O-])cnc2NN)CCCCC1C(=O)O + O = N#CC1(Cc2nccnc2NN)CCCCC1C(=O)O + O[N+](=O)[O-]: 30.8
COC(=O)C1CCCCC1(C#N)Cc1nccnc1NN + O = N#CC1(Cc2nccnc2NN)CCCCC1C(=O)O + CO: 2.7
CNC(=O)C1CCCCC1(C#N)Cc1nccnc1NN + O = N#CC1(Cc2nccnc2NN)CCCCC1C(=O)O + CN: 6.2
CP(C)C1CCC(Br)C1c1ccncc1 = CP(C)C1CCC=C1c1ccncc1 + Br: 12.4
CP(C)C1CCC=C1c1ccncc1Cl + Cl = CP(C)C1CCC=C1c1ccncc1 + ClCl: 27.8
CP(C)C1CCC=C1c1ccncc1[N+](=O)[O-] + O = CP(C)C1CCC=C1c1ccncc1 + O[N+](=O)[O-]: 26.1
CP(C)C1C(c2ccncc2)=CCC1Cl + Cl = CP(C)C1CCC=C1c1ccncc1 + ClCl: 31.2